Geometry and vibrations of CP(C)C[C@H](c1nnn[nH]1)c1ccnc(O)c1/C(=N/O)NO, C11H16N7O3P, computed (gas phase, Å, at the energy minimum)

Frequencies (harmonic, cm-1): 26, 38, 52, 56, 63, 71, 80, 103, 116, 124, 166, 175, 190, 198, 220, 223, 230, 243, 260, 281, 300, 320, 335, 344, 373, 388, 393, 456, 462, 518, 531, 572, 582, 632, 646, 676, 689, 694, 724, 729, 738, 756, 771, 777, 807, 812, 835, 840, 852, 867, 910, 938, 959, 969, 990, 993, 1001, 1072, 1076, 1081, 1086, 1088, 1116, 1157, 1166, 1218, 1229, 1271, 1276, 1303, 1313, 1316, 1331, 1333, 1341, 1371, 1391, 1405, 1424, 1458, 1460, 1466, 1469, 1473, 1476, 1484, 1488, 1526, 1588, 1628, 1656, 1702, 3022, 3024, 3039, 3062, 3094, 3108, 3111, 3127, 3134, 3188, 3207, 3538, 3542, 3779, 3814, 3844
Zero-point energy: 182.9 kcal/mol
Entropy at 298.15 K (vibrations below 60 cm^-1 counted as 60): 650.7 J/(mol K)
Rotational constants (GHz): 0.272, 0.251, 0.196

38
CP(C)C[C@H](c1nnn[nH]1)c1ccnc(O)c1/C(=N/O)NO
N -2.429 2.468 0.259
N 0.926 0.799 -2.292
H -1.422 -0.744 -1.918
H 1.419 -0.373 -0.057
C 0.851 1.641 -1.329
P 0.008 -2.570 -1.176
H -1.477 -4.233 -0.129
H -1.917 -2.289 -2.600
H 2.682 2.427 -1.535
H 0.178 -4.844 -0.331
N 1.901 0.868 2.344
O -1.195 3.524 -1.339
C 0.160 -1.982 0.572
C -1.337 2.498 -0.478
C -1.601 0.464 1.281
C 1.255 -0.266 2.034
O 2.115 1.008 -3.021
H -3.450 1.453 1.728
C -2.550 1.453 1.128
H -1.996 4.054 -1.254
C 0.643 -0.534 0.693
H 2.067 1.686 1.771
H -1.736 -0.311 2.021
H -2.349 -1.897 -0.924
N 1.247 -1.038 3.097
H 0.900 -2.629 1.047
N 1.780 2.663 -1.141
H -0.898 -4.750 -1.724
C -0.314 1.538 -0.426
H -0.775 -2.127 1.117
H 2.112 0.266 -3.629
N 1.908 -0.342 4.065
O 1.965 2.980 0.231
C -1.577 -1.796 -1.689
C -0.452 0.497 0.483
H 1.668 3.892 0.291
N 2.303 0.802 3.624
C -0.613 -4.256 -0.796